Electron affinities of radicals (calculated, gas phase, 298.15 K, ±2 kJ/mol)

radical	anion	electron affinity (kJ/mol)
C=CC(=O)O[CH]C#N	C=CC(=O)O[CH-]C#N	176.9
CC(=O)O[CH]S(=O)(=O)NCN(C)C	CC(=O)O[CH-]S(=O)(=O)NCN(C)C	199.5
COc1ccc(CC(=O)[CH]OC(C)=O)cc1	COc1ccc(CC(=O)[CH-]OC(C)=O)cc1	201.7
COc1ccc([CH]C(=O)COC(C)=O)cc1	COc1ccc([CH-]C(=O)COC(C)=O)cc1	208.1
[CH2]C(=O)OCC(=O)Cc1ccc(OC)cc1	[CH2-]C(=O)OCC(=O)Cc1ccc(OC)cc1	221.0
[CH2]C(=O)OCS(=O)(=O)NCN(C)C	[CH2-]C(=O)OCS(=O)(=O)NCN(C)C	267.1
CC(=O)OCS(=O)(=O)[N]CN(C)C	CC(=O)OCS(=O)(=O)[N-]CN(C)C	329.8